**Proton affinities, calculated (gas phase, 298.15 K, machine-learned potential, ±1.6 kJ/mol)**

COCCOCS:

ion formed: atom, proton affinity (kJ/mol)
COCC[OH+]CS: O, 839.8
C[OH+]CCOCS: O, 839.8
COCCOC[SH2+]: S, 811.9

COCF:

C[OH+]CF: O, 745.6

COCN:

COC[NH3+]: N, 886.9